Conformers of CCO[C@@H]1CCCC[C@@]1(N)OCC, computed (gas phase, atoms numbered as in the SMILES, hydrogens last, ±0.1 kcal/mol)

| conformer | shape | relative energy (kcal/mol) |
| --- | --- | --- |
| 1 | C1-C2-O3-C4 177°; C2-O3-C4-C5 -139°; C8-C9-N10-H28 61°; C8-C9-O11-C12 -58°; C9-O11-C12-C13 -168°; O3 on C4 equatorial; N10 on C9 axial; O11 on C9 equatorial | 0.00 |
| 2 | C1-C2-O3-C4 81°; C2-O3-C4-C5 -136°; C8-C9-N10-H28 -39°; C8-C9-O11-C12 -62°; C9-O11-C12-C13 -167°; O3 on C4 equatorial; N10 on C9 axial; O11 on C9 equatorial; hydrogen bond N10-H···O3 2.27 Å | 1.25 |
| 3 | C1-C2-O3-C4 -180°; C2-O3-C4-C5 -138°; C8-C9-N10-H28 -176°; C8-C9-O11-C12 -64°; C9-O11-C12-C13 119°; O3 on C4 equatorial; N10 on C9 axial; O11 on C9 equatorial | 1.46 |
| 4 | C1-C2-O3-C4 -85°; C2-O3-C4-C5 -91°; C8-C9-N10-H28 67°; C8-C9-O11-C12 50°; C9-O11-C12-C13 167°; O3 on C4 equatorial; N10 on C9 axial; O11 on C9 equatorial | 2.21 |
| 5 | C1-C2-O3-C4 -122°; C2-O3-C4-C5 -146°; C8-C9-N10-H28 -174°; C8-C9-O11-C12 54°; C9-O11-C12-C13 -109°; O3 on C4 equatorial; N10 on C9 axial; O11 on C9 equatorial | 3.14 |